Isomers (computed, gas phase, 298.15 K, ±0.3 kcal/mol)

C14H28N2O4S3:

isomer,enthalpy above the lowest of these (kcal/mol)
CCCS(=O)(=O)C[C@@H]([C@@H]1CCCS1)N1CCC[C@@H](S(N)(=O)=O)C1,0.0
CCCS(=O)(=O)C[C@@H]([C@H]1CCCS1)N1CCC[C@@H](S(N)(=O)=O)C1,2.9
CCCS(=O)(=O)C[C@@H]([C@H]1CCCS1)N1CCC[C@H](S(N)(=O)=O)C1,3.6

C17H20N4OS:

isomer,enthalpy above the lowest of these (kcal/mol)
N#C[C@@]1(C#Cc2nncs2)CCC[C@@H]1C(=O)NC1CCCCC1,0.0
N#C[C@@]1(C#Cc2nncs2)CCC[C@H]1C(=O)NC1CCCCC1,1.8